# Effects of one substituent, calculated (gas phase)

## Length of the C-C bond

substituent	molecule	length of the C-C bond (Å)
aminomethyl	NCc1cccc(C(=O)OCC(=O)O)c1	1.481
tert-butyl	CC(C)(C)c1cccc(C(=O)OCC(=O)O)c1	1.482
ethyl	CCc1cccc(C(=O)OCC(=O)O)c1	1.482
hydroxymethyl	O=C(O)COC(=O)c1cccc(CO)c1	1.482
methyl	Cc1cccc(C(=O)OCC(=O)O)c1	1.482
H	O=C(O)COC(=O)c1ccccc1	1.482
vinyl	C=Cc1cccc(C(=O)OCC(=O)O)c1	1.482
isopropyl	CC(C)c1cccc(C(=O)OCC(=O)O)c1	1.482
cyclopropyl	O=C(O)COC(=O)c1cccc(C2CC2)c1	1.482
acetamido	CC(=O)Nc1cccc(C(=O)OCC(=O)O)c1	1.482
carbamoyl	NC(=O)c1cccc(C(=O)OCC(=O)O)c1	1.482
amino	Nc1cccc(C(=O)OCC(=O)O)c1	1.482
methoxy	COc1cccc(C(=O)OCC(=O)O)c1	1.482
hydroxy	O=C(O)COC(=O)c1cccc(O)c1	1.483
acetyl	CC(=O)c1cccc(C(=O)OCC(=O)O)c1	1.483
dimethylamino	CN(C)c1cccc(C(=O)OCC(=O)O)c1	1.483
methylthio	CSc1cccc(C(=O)OCC(=O)O)c1	1.483
methoxycarbonyl	COC(=O)c1cccc(C(=O)OCC(=O)O)c1	1.483
formyl	O=Cc1cccc(C(=O)OCC(=O)O)c1	1.483
acetoxy	CC(=O)Oc1cccc(C(=O)OCC(=O)O)c1	1.483
mercapto	O=C(O)COC(=O)c1cccc(S)c1	1.483
carboxy	O=C(O)COC(=O)c1cccc(C(=O)O)c1	1.484
ethynyl	C#Cc1cccc(C(=O)OCC(=O)O)c1	1.484
fluoro	O=C(O)COC(=O)c1cccc(F)c1	1.484
chloro	O=C(O)COC(=O)c1cccc(Cl)c1	1.484
bromo	O=C(O)COC(=O)c1cccc(Br)c1	1.484
trifluoromethyl	O=C(O)COC(=O)c1cccc(C(F)(F)F)c1	1.484
methylsulfonyl	CS(=O)(=O)c1cccc(C(=O)OCC(=O)O)c1	1.485
cyano	N#Cc1cccc(C(=O)OCC(=O)O)c1	1.485
nitro	O=C(O)COC(=O)c1cccc([N+](=O)[O-])c1	1.485

substituent	molecule	length of the C-C bond (Å)
chloro	NCCC(=O)Cl	1.501
H	NCCC=O	1.501
acetyl	CC(=O)C(=O)CCN	1.501
phenoxy	NCCC(=O)Oc1ccccc1	1.503
fluoromethyl	NCCC(=O)CF	1.504
methoxy	COC(=O)CCN	1.504
chloromethyl	NCCC(=O)CCl	1.504
hydroxymethyl	NCCC(=O)CO	1.505
propargyl	C#CCC(=O)CCN	1.506
cyanomethyl	N#CCC(=O)CCN	1.509
mercapto	NCCC(=O)S	1.510
vinyl	C=CC(=O)CCN	1.513
phenyl	NCCC(=O)c1ccccc1	1.513
dimethylamino	CN(C)C(=O)CCN	1.519
amino	NCCC(N)=O	1.520

## Length of the C=O bond

substituent	molecule	length of the C=O bond (Å)
nitro	N#CCC(=O)c1cccc([N+](=O)[O-])c1	1.209
methylsulfonyl	CS(=O)(=O)c1cccc(C(=O)CC#N)c1	1.209
cyano	N#CCC(=O)c1cccc(C#N)c1	1.209
methoxy	COc1cccc(C(=O)CC#N)c1	1.209
bromo	N#CCC(=O)c1cccc(Br)c1	1.209
chloro	N#CCC(=O)c1cccc(Cl)c1	1.209
trifluoromethyl	N#CCC(=O)c1cccc(C(F)(F)F)c1	1.209
fluoro	N#CCC(=O)c1cccc(F)c1	1.209
carboxy	N#CCC(=O)c1cccc(C(=O)O)c1	1.210
formyl	N#CCC(=O)c1cccc(C=O)c1	1.210
ethynyl	C#Cc1cccc(C(=O)CC#N)c1	1.210
carbamoyl	N#CCC(=O)c1cccc(C(N)=O)c1	1.210
acetyl	CC(=O)c1cccc(C(=O)CC#N)c1	1.210
acetoxy	CC(=O)Oc1cccc(C(=O)CC#N)c1	1.210
methoxycarbonyl	COC(=O)c1cccc(C(=O)CC#N)c1	1.210
mercapto	N#CCC(=O)c1cccc(S)c1	1.210
hydroxymethyl	N#CCC(=O)c1cccc(CO)c1	1.210
H	N#CCC(=O)c1ccccc1	1.210
phenyl	N#CCC(=O)c1cccc(-c2ccccc2)c1	1.210
vinyl	C=Cc1cccc(C(=O)CC#N)c1	1.210
aminomethyl	N#CCC(=O)c1cccc(CN)c1	1.210
ethyl	CCc1cccc(C(=O)CC#N)c1	1.210
cyclopropyl	N#CCC(=O)c1cccc(C2CC2)c1	1.210
benzyl	N#CCC(=O)c1cccc(Cc2ccccc2)c1	1.210
tert-butyl	CC(C)(C)c1cccc(C(=O)CC#N)c1	1.210
isopropyl	CC(C)c1cccc(C(=O)CC#N)c1	1.210
methyl	Cc1cccc(C(=O)CC#N)c1	1.210
hydroxy	N#CCC(=O)c1cccc(O)c1	1.211
methylthio	CSc1cccc(C(=O)CC#N)c1	1.211
amino	N#CCC(=O)c1cccc(N)c1	1.211
acetamido	CC(=O)Nc1cccc(C(=O)CC#N)c1	1.211
dimethylamino	CN(C)c1cccc(C(=O)CC#N)c1	1.211